Calculated reaction enthalpies from bond strengths (isolated molecules, 298.15 K, bond dissociation enthalpies in kcal/mol, ±0.5 kcal/mol)

COC(Cl)CP(C)C + chloromethane, CCl → dimethyl ether, COC + CP(C)CC(Cl)Cl
Broken: O-C in COC(Cl)CP(C)C 87.4, C-Cl in chloromethane, CCl 83.6
Formed: O-C in dimethyl ether, COC 83.5, C-Cl in CP(C)CC(Cl)Cl 78.0
ΔH = 171.0 - 161.5 = 9.5 kcal/mol